A molecule relaxed and distorted: computed positions (Å); atoms in the order of the SMILES, hydrogens last

CN(CB(O)O)[N+](=O)[O-]

Relaxed:
16
positions
C 0.481 1.213 1.520
N -0.094 -0.035 1.042
C -1.048 -0.017 -0.067
B -0.339 -0.206 -1.477
O 0.875 0.384 -1.632
O -0.912 -0.841 -2.535
N 0.780 -1.086 0.988
O 1.776 -1.039 1.691
O 0.464 -2.020 0.254
H -0.337 1.918 1.628
H 1.218 1.603 0.816
H 0.948 1.049 2.484
H -1.804 -0.781 0.109
H -1.548 0.951 -0.013
H 1.262 0.205 -2.492
H -1.724 -1.299 -2.320

76.1 kcal/mol higher:
16
positions
C 0.439 1.181 1.634
N -0.123 0.044 1.017
C -0.980 -0.006 -0.111
B -0.383 -0.238 -1.484
O 0.795 0.382 -1.651
O -0.836 -0.788 -2.411
N 0.824 -1.153 1.062
O 1.799 -1.058 1.680
O 0.400 -1.933 0.197
H -0.401 1.991 1.611
H 1.212 1.588 0.943
H 0.890 1.087 2.464
H -1.871 -0.727 0.068
H -1.662 0.926 -0.231
H 1.269 0.240 -2.423
H -1.792 -1.268 -2.324